## Computed acidities (isolated molecules, 298.15 K, ±0.02 eV)

### C1CC2COCC2N1

ion formed: atom; deprotonation enthalpy (eV)
C1CC2COCC2[N-]1: N; 16.695

### C=CC=C(C(=O)B(O)O)N(C)C

C=CC=C(C(=O)B([O-])O)N(C)C: O; 15.122

### CSCN=CCCN

CSCN=CCC[NH-]: N; 16.885

### CC(C)(C)c1cncc(O)c1

CC(C)(C)c1cncc([O-])c1: O; 14.895

### Nc1nc(=O)[nH]cc1[SiH3]

Nc1nc(=O)[n-]cc1[SiH3]: N; 14.698
[NH-]c1nc(=O)[nH]cc1[SiH3]: N; 15.111

### CC(N)(CO)C1CC1

CC(N)(C[O-])C1CC1: O; 16.061
CC([NH-])(CO)C1CC1: N; 16.390